**Enthalpies of homolysis of C=Cc1cccc2cc(S)[nH]c12 (computed, gas phase, 298.15 K, some bonds left out, ±0.5 kcal/mol)**

| bond | radicals formed | enthalpy of homolysis (kcal/mol) |
| --- | --- | --- |
| C-H | C=Cc1cccc2[c]c(S)[nH]c12 + [H] | 120.4 |
| C-H | C=Cc1cc[c]c2cc(S)[nH]c12 + [H] | 113.5 |
| C-H | C=Cc1[c]ccc2cc(S)[nH]c12 + [H] | 113.2 |
| C-H | C=Cc1c[c]cc2cc(S)[nH]c12 + [H] | 113.2 |
| C-H | [CH]=Cc1cccc2cc(S)[nH]c12 + [H] | 108.6 |
| C-H | C=[C]c1cccc2cc(S)[nH]c12 + [H] | 101.3 |
| C-S | C=Cc1cccc2c[c][nH]c12 + [SH] | 94.6 |
| N-H | C=Cc1cccc2c1[N]C(S)=C2 + [H] | 88.1 |
| S-H | C=Cc1cccc2cc([S])[nH]c12 + [H] | 72.1 |